Heats of reaction (computed, isolated molecules, 298.15 K, ±0.6 kcal/mol)

reaction                                                                            heat of reaction (kcal/mol)
COc1oncc1CO + nitric acid (O[N+](=O)[O-]) -> COc1onc([N+](=O)[O-])c1CO + water (O)  -23.8
COc1oncc1CO + chlorine (ClCl) -> OCc1cnoc1OCCl + hydrogen chloride (Cl)             -28.7
COc1oncc1CO -> COc1oncc1C=O + hydrogen ([H][H])                                     13.2
CSc1cccnn1 + hydrogen peroxide (OO) -> CS(=O)c1cccnn1 + water (O)                   -48.1
CSc1cccnn1 + nitric acid (O[N+](=O)[O-]) -> CSc1cc([N+](=O)[O-])cnn1 + water (O)    -25.8
CSc1cccnn1 + nitric acid (O[N+](=O)[O-]) -> CSc1nnccc1[N+](=O)[O-] + water (O)      -20.5
CSc1cccnn1 + chlorine (ClCl) -> ClCSc1cccnn1 + hydrogen chloride (Cl)               -25.2